# Conformers, computed (gas phase, atoms numbered as in the SMILES, hydrogens last, from a machine-learned potential, ±0.1 kcal/mol)

## CP(C)/C(O)=C/C(=O)CCCO

conformer	shape	energy above the lowest (kcal/mol)
1	C1-P2-C4-O5 -51°; P2-C4-O5-H19 180°; C4-C6-C7-O8 -1°; C6-C7-C9-C10 -91°; C7-C9-C10-C11 -51°; hydrogen bond O5-H···O8 1.66 Å; hydrogen bond O12-H···O8 2.14 Å	0.00
2	C1-P2-C4-O5 42°; P2-C4-O5-H19 179°; C4-C6-C7-O8 -2°; C6-C7-C9-C10 -91°; C7-C9-C10-C11 -51°; hydrogen bond O5-H···O8 1.66 Å; hydrogen bond O12-H···O8 2.14 Å	0.04
3	C1-P2-C4-O5 -47°; P2-C4-O5-H19 -180°; C4-C6-C7-O8 1°; C6-C7-C9-C10 177°; C7-C9-C10-C11 -83°; hydrogen bond O5-H···O8 1.68 Å; hydrogen bond O12-H···O8 2.11 Å	0.39
4	C1-P2-C4-O5 -50°; P2-C4-O5-H19 -180°; C4-C6-C7-O8 -1°; C6-C7-C9-C10 164°; C7-C9-C10-C11 72°; hydrogen bond O5-H···O8 1.68 Å; hydrogen bond O12-H···O8 1.86 Å	0.93
5	C1-P2-C4-O5 -54°; P2-C4-O5-H19 180°; C4-C6-C7-O8 -1°; C6-C7-C9-C10 175°; C7-C9-C10-C11 -179°; hydrogen bond O5-H···O8 1.67 Å	1.56

## CP(C)/C(O)=C/C(=O)CCl

conformer	shape	energy above the lowest (kcal/mol)
1	C1-P2-C4-O5 -55°; P2-C4-O5-H17 -175°; C4-C6-C7-O8 0°; C6-C7-C9-Cl10 -18°; hydrogen bond O5-H···O8 1.64 Å	0.00
2	C1-P2-C4-O5 -52°; P2-C4-O5-H17 180°; C4-C6-C7-O8 0°; C6-C7-C9-Cl10 6°; hydrogen bond O5-H···O8 1.66 Å	0.89
3	C1-P2-C4-O5 43°; P2-C4-O5-H17 180°; C4-C6-C7-O8 0°; C6-C7-C9-Cl10 -22°; hydrogen bond O5-H···O8 1.66 Å	0.89
4	C1-P2-C4-O5 -39°; P2-C4-O5-H17 -179°; C4-C6-C7-O8 2°; C6-C7-C9-Cl10 27°; hydrogen bond O5-H···O8 1.66 Å	0.93

## CP(C)/C(O)=C\C(=O)CCl

conformer	shape	energy above the lowest (kcal/mol)
1	C1-P2-C4-O5 107°; P2-C4-O5-H17 -8°; C4-C6-C7-O8 8°; C6-C7-C9-Cl10 -51°	0.00
2	C1-P2-C4-O5 43°; P2-C4-O5-H17 180°; C4-C6-C7-O8 164°; C6-C7-C9-Cl10 -60°	1.84
3	C1-P2-C4-O5 -122°; P2-C4-O5-H17 -2°; C4-C6-C7-O8 -5°; C6-C7-C9-Cl10 -56°	2.00

## CP(C)/C(O)=C\C(=O)CF

conformer	shape	energy above the lowest (kcal/mol)
1	C1-P2-C4-O5 -9°; P2-C4-O5-H17 -173°; C4-C6-C7-O8 -8°; C6-C7-C9-F10 1°	0.00
2	C1-P2-C4-O5 6°; P2-C4-O5-H17 -7°; C4-C6-C7-O8 10°; C6-C7-C9-F10 -2°	0.46
3	C1-P2-C4-O5 -126°; P2-C4-O5-H17 0°; C4-C6-C7-O8 0°; C6-C7-C9-F10 2°	2.50